# Electron affinities of radicals, computed (isolated molecules, 298.15 K, ±2 kJ/mol)

| radical | anion | electron affinity (kJ/mol) |
| --- | --- | --- |
| [O]C(=O)CS(=O)(=O)NCC(F)(F)F | O=C([O-])CS(=O)(=O)NCC(F)(F)F | 450.1 |
| O=C(O)[CH]S(=O)(=O)NCC(F)(F)F | O=C(O)[CH-]S(=O)(=O)NCC(F)(F)F | 329.2 |
| O=C(O)CS(=O)(=O)[N]CC(F)(F)F | O=C(O)CS(=O)(=O)[N-]CC(F)(F)F | 407.0 |
| CC(C)(C)C1CC[C](C#N)C1 | CC(C)(C)C1CC[C-](C#N)C1 | 108.6 |
| [C]#CCC=CC(=O)CC1CC1 | [C-]#CCC=CC(=O)CC1CC1 | 312.6 |
| C#CCC=CC(=O)[CH]C1CC1 | C#CCC=CC(=O)[CH-]C1CC1 | 182.6 |
| [C]#CCSSCCOC | [C-]#CCSSCCOC | 332.9 |